## Heats of reaction, calculated (gas phase, 298.15 K, machine-learned potential, ±3 kJ/mol)

reaction: heat of reaction (kJ/mol) | Gibbs energy of reaction (kJ/mol)
- CC(=O)OCCC(CCl)N(C)C + O -> CC(=O)OCCC(CO)N(C)C + Cl: 23 | 26
- CC(=O)OCCC(CCl)N(C)C + C -> CC + CN(C)C(CCl)CCOC=O: 41 | 40
- CC(=O)OCCC(CF)N(C)C + ClCl -> CC(=O)OC(Cl)CC(CF)N(C)C + Cl: -131 | -129
- CC(=O)OCCC(CF)N(C)C + O -> CC(=O)O + CN(C)C(CF)CCO: 12 | 7
- CC(=O)OCCC(CS)C(F)(F)F + O -> CC(=O)O + OCCC(CS)C(F)(F)F: 21 | 12
- CC(=O)OCCC(CS)C(F)(F)F + ClCl -> CC(=O)OCC(Cl)C(CS)C(F)(F)F + Cl: -102 | -99
- CC(C)(C)C(CN)CCCl -> C=CC(CN)C(C)(C)C + Cl: 53 | 7
- CC(C)(C)C(CN)CCCl + C -> CCC(CN)C(C)(C)C + CCl: 25 | 19
- CC(C)(C)CC(C#N)CCF + ClCl -> CC(C)(C)CC(Cl)(C#N)CCF + Cl: -93 | -88
- CC(C)(C)CC(C#N)CCF + C -> CC(C)(C)CCC#N + CCCF: 12 | 0
- CC(C)(C)CC(O)CCC1CC1 -> CC(C)(C)CC=CCC1CC1 + O: 34 | -15
- CC(C)(C)CC(O)CCC1CC1 + ClCl -> CC(C)(C)CC(O)CCC1(Cl)CC1 + Cl: -127 | -121